Conformers (calculated, gas phase, atoms numbered as in the SMILES, hydrogens last, ±0.1 kcal/mol)

**C#CC[C@]1([C@H](O)c2nnsn2)C[C@H](SC)CC[C@H]1CCO**

conformer	shape	relative energy (kcal/mol)
1	C2-C3-C4-C5 77°; C3-C4-C5-O6 63°; C4-C5-O6-H26 -115°; C4-C5-C7-N8 -73°; C12-C13-S14-C15 66°; C3 on C4 equatorial; C5 on C4 axial; S14 on C13 equatorial; C19 on C18 equatorial; hydrogen bond O6-H···N11 2.06 Å	0.00
2	C2-C3-C4-C5 -175°; C3-C4-C5-O6 58°; C4-C5-O6-H26 -94°; C4-C5-C7-N8 92°; C12-C13-S14-C15 68°; C3 on C4 equatorial; C5 on C4 axial; S14 on C13 equatorial; C19 on C18 equatorial; hydrogen bond O6-H···N8 2.19 Å	1.02
3	C2-C3-C4-C5 -53°; C3-C4-C5-O6 -51°; C4-C5-O6-H26 -103°; C4-C5-C7-N8 -83°; C12-C13-S14-C15 68°; C3 on C4 equatorial; C5 on C4 axial; S14 on C13 equatorial; C19 on C18 equatorial; hydrogen bond O6-H···N11 2.15 Å	1.47
4	C2-C3-C4-C5 -176°; C3-C4-C5-O6 52°; C4-C5-O6-H26 -155°; C4-C5-C7-N8 81°; C12-C13-S14-C15 171°; C3 on C4 equatorial; C5 on C4 axial; S14 on C13 equatorial; C19 on C18 equatorial	1.94
5	C2-C3-C4-C5 73°; C3-C4-C5-O6 62°; C4-C5-O6-H26 -116°; C4-C5-C7-N8 -69°; C12-C13-S14-C15 68°; C3 on C4 axial; C5 on C4 equatorial; S14 on C13 axial; C19 on C18 axial; hydrogen bond O6-H···N11 2.04 Å	1.94

**C#CC[C@]1([C@H](O)c2nnsn2)C[C@H](SC)CC[C@@H]1CCO**

conformer	shape	relative energy (kcal/mol)
1	C2-C3-C4-C5 -66°; C3-C4-C5-O6 70°; C4-C5-O6-H26 -57°; C4-C5-C7-N8 -90°; C12-C13-S14-C15 68°; C3 on C4 equatorial; C5 on C4 axial; S14 on C13 equatorial; C19 on C18 axial	0.00
2	C2-C3-C4-C5 -66°; C3-C4-C5-O6 70°; C4-C5-O6-H26 -57°; C4-C5-C7-N8 -94°; C12-C13-S14-C15 169°; C3 on C4 equatorial; C5 on C4 axial; S14 on C13 equatorial; C19 on C18 axial	0.87
3	C2-C3-C4-C5 73°; C3-C4-C5-O6 65°; C4-C5-O6-H26 -119°; C4-C5-C7-N8 -70°; C12-C13-S14-C15 68°; C3 on C4 equatorial; C5 on C4 axial; S14 on C13 equatorial; C19 on C18 axial; hydrogen bond O6-H···N11 2.08 Å	1.39
4	C2-C3-C4-C5 73°; C3-C4-C5-O6 64°; C4-C5-O6-H26 -114°; C4-C5-C7-N8 109°; C12-C13-S14-C15 -62°; C3 on C4 equatorial; C5 on C4 axial; S14 on C13 equatorial; C19 on C18 axial; hydrogen bond O6-H···N8 2.05 Å	2.69
5	C2-C3-C4-C5 69°; C3-C4-C5-O6 61°; C4-C5-O6-H26 -116°; C4-C5-C7-N8 -68°; C12-C13-S14-C15 68°; C3 on C4 equatorial; C5 on C4 axial; S14 on C13 equatorial; C19 on C18 axial; hydrogen bond O6-H···N11 2.05 Å	4.09

**C#CC[C@]1([C@H](O)c2nnsn2)C[C@@H](SC)CC[C@@H]1CCO**

conformer	shape	relative energy (kcal/mol)
1	C2-C3-C4-C5 -75°; C3-C4-C5-O6 173°; C4-C5-O6-H26 -67°; C4-C5-C7-N8 92°; C12-C13-S14-C15 61°; C3 on C4 axial; C5 on C4 equatorial; S14 on C13 equatorial; C19 on C18 equatorial; hydrogen bond O6-H···O21 1.84 Å; hydrogen bond O21-H···N8 2.05 Å	0.00
2	C2-C3-C4-C5 60°; C3-C4-C5-O6 -175°; C4-C5-O6-H26 -101°; C4-C5-C7-N8 102°; C12-C13-S14-C15 -173°; C3 on C4 axial; C5 on C4 equatorial; S14 on C13 equatorial; C19 on C18 equatorial; hydrogen bond O6-H···N8 2.11 Å	3.38
3	C2-C3-C4-C5 85°; C3-C4-C5-O6 -49°; C4-C5-O6-H26 -72°; C4-C5-C7-N8 -87°; C12-C13-S14-C15 -69°; C3 on C4 axial; C5 on C4 equatorial; S14 on C13 equatorial; C19 on C18 equatorial	3.40
4	C2-C3-C4-C5 59°; C3-C4-C5-O6 -175°; C4-C5-O6-H26 -139°; C4-C5-C7-N8 -63°; C12-C13-S14-C15 -173°; C3 on C4 axial; C5 on C4 equatorial; S14 on C13 equatorial; C19 on C18 equatorial; hydrogen bond O6-H···N11 2.05 Å	3.74
5	C2-C3-C4-C5 81°; C3-C4-C5-O6 62°; C4-C5-O6-H26 -114°; C4-C5-C7-N8 -76°; C12-C13-S14-C15 -65°; C3 on C4 axial; C5 on C4 equatorial; S14 on C13 equatorial; C19 on C18 equatorial; hydrogen bond O6-H···N11 2.04 Å	4.54

**C#CC[C@]1(C)CO[C@H]2S[C@@]2(SC)[C@@H]1OC[C@@H]1CCCCO1**

conformer	shape	relative energy (kcal/mol)
1	C2-C3-C4-C5 67°; S9-C10-S11-C12 -46°; C10-C13-O14-C15 75°; C13-O14-C15-C16 -172°; O14-C15-C16-C17 -60°	0.00
2	C2-C3-C4-C5 66°; S9-C10-S11-C12 66°; C10-C13-O14-C15 89°; C13-O14-C15-C16 177°; O14-C15-C16-C17 -61°	0.29
3	C2-C3-C4-C5 61°; S9-C10-S11-C12 -154°; C10-C13-O14-C15 87°; C13-O14-C15-C16 94°; O14-C15-C16-C17 56°	0.80
4	C2-C3-C4-C5 66°; S9-C10-S11-C12 -49°; C10-C13-O14-C15 74°; C13-O14-C15-C16 179°; O14-C15-C16-C17 -169°	1.03

**C#CC[C@]1(C)CO[C@@H]2S[C@]2(SC)[C@H]1OC[C@@H]1CCCCO1**

conformer	shape	relative energy (kcal/mol)
1	C2-C3-C4-C5 178°; S9-C10-S11-C12 151°; C10-C13-O14-C15 -92°; C13-O14-C15-C16 -177°; O14-C15-C16-C17 -62°	0.00
2	C2-C3-C4-C5 179°; S9-C10-S11-C12 -67°; C10-C13-O14-C15 -129°; C13-O14-C15-C16 -158°; O14-C15-C16-C17 -168°	0.78
3	C2-C3-C4-C5 178°; S9-C10-S11-C12 -42°; C10-C13-O14-C15 -82°; C13-O14-C15-C16 -46°; O14-C15-C16-C17 -156°	1.24
4	C2-C3-C4-C5 59°; S9-C10-S11-C12 153°; C10-C13-O14-C15 -91°; C13-O14-C15-C16 168°; O14-C15-C16-C17 177°	2.88
5	C2-C3-C4-C5 57°; S9-C10-S11-C12 41°; C10-C13-O14-C15 -79°; C13-O14-C15-C16 -101°; O14-C15-C16-C17 65°	2.96

**C#CC[C@]12C[C@H](C(C)C)SC[C@H]3OCC[C@]31CCN2**

conformer	shape	relative energy (kcal/mol)
1	C2-C3-C4-C5 -64°; C5-C6-C7-C8 -76°	0.00
2	C2-C3-C4-C5 -64°; C5-C6-C7-C8 56°	0.28
3	C2-C3-C4-C5 -65°; C5-C6-C7-C8 174°	1.14
4	C2-C3-C4-C5 -50°; C5-C6-C7-C8 158°	2.29
5	C2-C3-C4-C5 -52°; C5-C6-C7-C8 55°	2.58